# Conformers, calculated (gas phase, atoms numbered as in the SMILES, hydrogens last, from a machine-learned potential, ±0.004 eV)

## C#CC[C@@H](C)CCC

conformer: shape, ΔE (eV)
- 1: C2-C3-C4-C5 -66°; C3-C4-C6-C7 58°; C4-C6-C7-C8 174°, 0.000
- 2: C2-C3-C4-C5 63°; C3-C4-C6-C7 176°; C4-C6-C7-C8 -174°, 0.013
- 3: C2-C3-C4-C5 -66°; C3-C4-C6-C7 55°; C4-C6-C7-C8 59°, 0.016
- 4: C2-C3-C4-C5 -62°; C3-C4-C6-C7 172°; C4-C6-C7-C8 -176°, 0.019
- 5: C2-C3-C4-C5 62°; C3-C4-C6-C7 66°; C4-C6-C7-C8 174°, 0.020

## C#CC[C@@H](C)CCl

- 1: C2-C3-C4-C5 -62°; C3-C4-C6-Cl7 63°, 0.000
- 2: C2-C3-C4-C5 174°; C3-C4-C6-Cl7 -64°, 0.004
- 3: C2-C3-C4-C5 64°; C3-C4-C6-Cl7 -62°, 0.030
- 4: C2-C3-C4-C5 -62°; C3-C4-C6-Cl7 171°, 0.030
- 5: C2-C3-C4-C5 -47°; C3-C4-C6-Cl7 -68°, 0.158

## C#CC[C@@H](C)CS(C)(=O)=O

- 1: C2-C3-C4-C5 -66°; C3-C4-C6-S7 63°; C4-C6-S7-C8 -93°, 0.000
- 2: C2-C3-C4-C5 -61°; C3-C4-C6-S7 78°; C4-C6-S7-C8 179°, 0.000
- 3: C2-C3-C4-C5 -65°; C3-C4-C6-S7 162°; C4-C6-S7-C8 -173°, 0.024
- 4: C2-C3-C4-C5 -60°; C3-C4-C6-S7 80°; C4-C6-S7-C8 73°, 0.030
- 5: C2-C3-C4-C5 60°; C3-C4-C6-S7 68°; C4-C6-S7-C8 167°, 0.045

## C=CC[C@@H](C)CC(N)=O

- 1: C1-C2-C3-C4 120°; C2-C3-C4-C5 173°; C3-C4-C6-C7 171°; C4-C6-C7-N8 145°; C6-C7-N8-H21 172°, 0.000
- 2: C1-C2-C3-C4 -117°; C2-C3-C4-C5 -62°; C3-C4-C6-C7 63°; C4-C6-C7-N8 -127°; C6-C7-N8-H21 175°, 0.003
- 3: C1-C2-C3-C4 -118°; C2-C3-C4-C5 67°; C3-C4-C6-C7 67°; C4-C6-C7-N8 -145°; C6-C7-N8-H21 -173°, 0.010
- 4: C1-C2-C3-C4 120°; C2-C3-C4-C5 -179°; C3-C4-C6-C7 80°; C4-C6-C7-N8 -151°; C6-C7-N8-H21 21°, 0.015
- 5: C1-C2-C3-C4 -119°; C2-C3-C4-C5 64°; C3-C4-C6-C7 171°; C4-C6-C7-N8 137°; C6-C7-N8-H21 3°, 0.017

## C=CC[C@@H](C)CCC

- 1: C1-C2-C3-C4 -120°; C2-C3-C4-C5 64°; C3-C4-C6-C7 173°; C4-C6-C7-C8 -175°, 0.000
- 2: C1-C2-C3-C4 121°; C2-C3-C4-C5 172°; C3-C4-C6-C7 176°; C4-C6-C7-C8 -174°, 0.001
- 3: C1-C2-C3-C4 -121°; C2-C3-C4-C5 61°; C3-C4-C6-C7 64°; C4-C6-C7-C8 174°, 0.007
- 4: C1-C2-C3-C4 -120°; C2-C3-C4-C5 -66°; C3-C4-C6-C7 60°; C4-C6-C7-C8 175°, 0.012
- 5: C1-C2-C3-C4 121°; C2-C3-C4-C5 172°; C3-C4-C6-C7 180°; C4-C6-C7-C8 -59°, 0.016